Computed electron affinities of radicals (isolated molecules, 298.15 K, ±0.03 eV)

radical,anion,electron affinity (eV)
[NH]c1ccc(CC(=O)C=C(O)C(F)F)cc1,[NH-]c1ccc(CC(=O)C=C(O)C(F)F)cc1,2.050
Nc1ccc(CC(=O)C=C([O])C(F)F)cc1,Nc1ccc(CC(=O)C=C([O-])C(F)F)cc1,3.372